Geometry (calculated, gas phase, Å, at the energy minimum)

Cc1ccc(CO/C=C/Cl)cc1, C10H11ClO:

23
Cc1ccc(CO/C=C/Cl)cc1
H 0.8347 2.1198 -1.6848
O 2.4180 0.8029 -1.5493
C 2.2818 1.9654 0.5517
C -1.6494 -1.2537 0.6832
H -3.3015 -2.6108 0.8628
C -1.0882 0.7959 -0.4773
C -2.6059 -2.0696 1.5054
C -1.9631 0.0499 0.3047
H 0.8954 0.7765 -2.8342
H 1.3816 -1.4772 -0.8470
H 1.2207 2.1404 0.5792
H -3.1923 -1.4366 2.1687
H -2.8955 0.4905 0.6330
C 0.4396 -1.0499 -0.5313
Cl 3.1473 2.5718 1.9192
C 2.9379 1.3143 -0.4100
C -0.4328 -1.7880 0.2577
C 0.1178 0.2515 -0.9067
C 1.0388 1.0507 -1.7907
H 4.0020 1.1414 -0.3459
H -2.0764 -2.8024 2.1112
H -1.3458 1.8122 -0.7493
H -0.1650 -2.7952 0.5497

Rotational constants (GHz): 1.299, 0.420, 0.367

Cc1ccc(CO/C=C/F)cc1, C10H11FO:

23
Cc1ccc(CO/C=C/F)cc1
C 1.3321 1.3453 2.6375
H -2.3502 -1.1127 -3.3633
F 0.7247 3.5088 2.1373
C 0.8630 -0.0724 -1.1316
C 2.0345 -0.2850 1.0823
C 0.8129 -0.4281 0.2120
C -0.3691 -0.9578 0.7233
C -2.6394 -0.9409 -2.3281
H -3.2510 -1.7795 -2.0003
H 1.7736 0.3463 -1.5429
H -0.1859 0.0282 -2.9979
H 2.7239 0.4472 0.6508
H -0.4205 -1.2303 1.7687
H -2.3876 -1.5383 0.3129
H 2.5543 -1.2382 1.1623
H 1.1574 2.1904 0.6490
C 1.1025 2.2812 1.7202
O 1.7407 0.0693 2.4258
H 1.1997 1.5664 3.6857
H -3.2634 -0.0468 -2.3023
C -0.2448 -0.2507 -1.9537
C -1.4317 -0.7771 -1.4495
C -1.4757 -1.1251 -0.0986

Rotational constants (GHz): 1.643, 0.503, 0.460